# Conformers, calculated (isolated molecules, atoms numbered as in the SMILES, hydrogens last, ±0.4 kJ/mol)

## O=C(c1nnco1)N(c1cncnn1)C(F)(F)F

| conformer | shape | energy above the lowest (kJ/mol) |
| --- | --- | --- |
| 1 | O1-C2-C3-N4 -153°; O1-C2-N8-C9 -149°; C2-N8-C9-C10 -133°; C2-N8-C15-F16 175° | 0.00 |
| 2 | O1-C2-C3-N4 23°; O1-C2-N8-C9 -146°; C2-N8-C9-C10 -140°; C2-N8-C15-F16 56° | 15.92 |
| 3 | O1-C2-C3-N4 -137°; O1-C2-N8-C9 15°; C2-N8-C9-C10 -58°; C2-N8-C15-F16 34° | 17.45 |
| 4 | O1-C2-C3-N4 164°; O1-C2-N8-C9 -56°; C2-N8-C9-C10 157°; C2-N8-C15-F16 11° | 32.28 |

## CC(=O)O[C@H]1C=C(S)C1

| conformer | shape | energy above the lowest (kJ/mol) |
| --- | --- | --- |
| 1 | C1-C2-O4-C5 -179°; C2-O4-C5-C6 -173°; C6-C7-S8-H15 172° | 0.00 |
| 2 | C1-C2-O4-C5 -179°; C2-O4-C5-C6 -173°; C6-C7-S8-H15 0° | 0.03 |
| 3 | C1-C2-O4-C5 177°; C2-O4-C5-C6 -54°; C6-C7-S8-H15 163° | 12.90 |

## O=S(=O)(Nc1nn[nH]n1)c1ncccn1

| conformer | shape | energy above the lowest (kJ/mol) |
| --- | --- | --- |
| 1 | O1-S2-N4-C5 170°; S2-N4-C5-N6 -170°; O1-S2-C10-N11 -81° | 0.00 |
| 2 | O1-S2-N4-C5 171°; S2-N4-C5-N6 -4°; O1-S2-C10-N11 -78° | 1.74 |
| 3 | O1-S2-N4-C5 -81°; S2-N4-C5-N6 -146°; O1-S2-C10-N11 46°; hydrogen bond N4-H···N15 2.12 Å | 16.15 |
| 4 | O1-S2-N4-C5 -78°; S2-N4-C5-N6 33°; O1-S2-C10-N11 -140°; hydrogen bond N4-H···N11 2.13 Å | 21.74 |

## O=CC[C@H](CBr)[N+](=O)[O-]

| conformer | shape | energy above the lowest (kJ/mol) |
| --- | --- | --- |
| 1 | O1-C2-C3-C4 -4°; C2-C3-C4-C5 -69°; C3-C4-C5-Br6 -59°; C3-C4-N7-O8 -180° | 0.00 |
| 2 | O1-C2-C3-C4 12°; C2-C3-C4-C5 -166°; C3-C4-C5-Br6 -59°; C3-C4-N7-O8 6° | 1.16 |
| 3 | O1-C2-C3-C4 6°; C2-C3-C4-C5 -178°; C3-C4-C5-Br6 67°; C3-C4-N7-O8 -157° | 1.85 |
| 4 | O1-C2-C3-C4 0°; C2-C3-C4-C5 64°; C3-C4-C5-Br6 64°; C3-C4-N7-O8 -37° | 3.31 |
| 5 | O1-C2-C3-C4 4°; C2-C3-C4-C5 -178°; C3-C4-C5-Br6 177°; C3-C4-N7-O8 -135° | 8.90 |

## N#Cc1ccc(/N=C/C=C/c2ccncc2)cc1

| conformer | shape | energy above the lowest (kJ/mol) |
| --- | --- | --- |
| 1 | C5-C6-N7-C8 -137°; N7-C8-C9-C10 -178°; C9-C10-C11-C12 -179° | 0.00 |
| 2 | C5-C6-N7-C8 44°; N7-C8-C9-C10 2°; C9-C10-C11-C12 1° | 10.32 |

## N#Cc1ccc(/N=C/C=C\c2ccncc2)cc1

| conformer | shape | energy above the lowest (kJ/mol) |
| --- | --- | --- |
| 1 | C5-C6-N7-C8 -45°; N7-C8-C9-C10 -176°; C9-C10-C11-C12 43° | 0.00 |
| 2 | C5-C6-N7-C8 -43°; N7-C8-C9-C10 -25°; C9-C10-C11-C12 -43° | 18.55 |